## Torsional profiles (computed, isolated molecules, the rest relaxed at each angle, atoms numbered as in the SMILES, hydrogens last, machine-learned potential, ±0.1 kcal/mol)

### CC(=O)[Si](C)(C)C

{"c1_c2_si4_c5_angle_degrees": 0, "energy_kcal_per_mol": 0.0}
{"c1_c2_si4_c5_angle_degrees": 30, "energy_kcal_per_mol": 0.0}
{"c1_c2_si4_c5_angle_degrees": 60, "energy_kcal_per_mol": 0.1}
{"c1_c2_si4_c5_angle_degrees": 90, "energy_kcal_per_mol": 0.0}
{"c1_c2_si4_c5_angle_degrees": 120, "energy_kcal_per_mol": 0.0}
{"c1_c2_si4_c5_angle_degrees": 150, "energy_kcal_per_mol": 0.0}
{"c1_c2_si4_c5_angle_degrees": 180, "energy_kcal_per_mol": 0.1}
{"c1_c2_si4_c5_angle_degrees": 210, "energy_kcal_per_mol": 0.0}
{"c1_c2_si4_c5_angle_degrees": 240, "energy_kcal_per_mol": 0.0}
{"c1_c2_si4_c5_angle_degrees": 270, "energy_kcal_per_mol": 0.0}
{"c1_c2_si4_c5_angle_degrees": 300, "energy_kcal_per_mol": 0.1}
{"c1_c2_si4_c5_angle_degrees": 330, "energy_kcal_per_mol": 0.0}

### COC(=O)c1ccccn1

{"o2_c3_c5_c6_angle_degrees": 0, "energy_kcal_per_mol": 1.3}
{"o2_c3_c5_c6_angle_degrees": 30, "energy_kcal_per_mol": 1.8}
{"o2_c3_c5_c6_angle_degrees": 60, "energy_kcal_per_mol": 3.4}
{"o2_c3_c5_c6_angle_degrees": 90, "energy_kcal_per_mol": 4.3}
{"o2_c3_c5_c6_angle_degrees": 120, "energy_kcal_per_mol": 2.8}
{"o2_c3_c5_c6_angle_degrees": 150, "energy_kcal_per_mol": 0.7}
{"o2_c3_c5_c6_angle_degrees": 180, "energy_kcal_per_mol": 0.0}
{"o2_c3_c5_c6_angle_degrees": 210, "energy_kcal_per_mol": 0.7}
{"o2_c3_c5_c6_angle_degrees": 240, "energy_kcal_per_mol": 2.8}
{"o2_c3_c5_c6_angle_degrees": 270, "energy_kcal_per_mol": 4.3}
{"o2_c3_c5_c6_angle_degrees": 300, "energy_kcal_per_mol": 3.4}
{"o2_c3_c5_c6_angle_degrees": 330, "energy_kcal_per_mol": 1.8}